Bonds broken and formed, calculated (gas phase, 298.15 K, bond dissociation enthalpies in kJ/mol, from a machine-learned potential, ±2 kJ/mol):

C[N+](C)([O-])CCCC(=O)O + OO -> O=C(O)CO + C[N+](C)([O-])CCO; broken C-C in C[N+](C)([O-])CCCC(=O)O 387.7, O-O in OO 209.5; formed C-O in O=C(O)CO 379.1, C-O in C[N+](C)([O-])CCO 416.2; ΔH 597.2 - 795.3 = -198.1 kJ/mol

O=C(O)c1cnc(O)nc1 + CCl -> CC(=O)O + Oc1ncc(Cl)cn1; broken C-C in O=C(O)c1cnc(O)nc1 457.4, C-Cl in CCl 349.7; formed C-C in CC(=O)O 392.3, C-Cl in Oc1ncc(Cl)cn1 407.8; ΔH 807.1 - 800.1 = 7.0 kJ/mol

COc1nnncc1C + ClCl -> COc1nnnc(Cl)c1C + Cl; broken C-H in COc1nnncc1C 456.1, Cl-Cl in ClCl 242.0; formed C-Cl in COc1nnnc(Cl)c1C 387.3, H-Cl in Cl 431.1; ΔH 698.1 - 818.4 = -120.3 kJ/mol